Electron affinities of radicals (computed, isolated molecules, 298.15 K, machine-learned potential, ±0.02 eV):

{"radical": "CC=N[CH]C(N)=O", "anion": "CC=N[CH-]C(N)=O", "electron_affinity_ev": 1.606}
{"radical": "N[C](C=O)C(=O)NCO", "anion": "N[C-](C=O)C(=O)NCO", "electron_affinity_ev": 2.187}
{"radical": "CC(C)(C)NC([NH])=S", "anion": "CC(C)(C)NC([NH-])=S", "electron_affinity_ev": 2.759}
{"radical": "CC(C)(C)[N]C(N)=S", "anion": "CC(C)(C)[N-]C(N)=S", "electron_affinity_ev": 2.845}
{"radical": "NC(C=O)C(=O)NC[O]", "anion": "NC(C=O)C(=O)NC[O-]", "electron_affinity_ev": 2.873}
{"radical": "CC=NCC([NH])=O", "anion": "CC=NCC([NH-])=O", "electron_affinity_ev": 2.991}
{"radical": "NC(C=O)C(=O)[N]CO", "anion": "NC(C=O)C(=O)[N-]CO", "electron_affinity_ev": 3.496}
{"radical": "CSC=COP([O])(=O)O", "anion": "CSC=COP(=O)([O-])O", "electron_affinity_ev": 3.935}